Geometry (computed, gas phase, Å, at the energy minimum)

17
C5H8FO2P
H 1.593 -1.793 1.785
C -2.179 1.847 0.831
F -3.112 1.182 1.537
H -2.150 0.268 -0.609
C -1.447 0.918 -0.088
H 1.470 0.376 -1.504
H 2.377 -0.544 0.805
H -0.904 1.510 -0.824
C -0.453 0.060 0.694
H 0.037 -0.253 -2.353
P 0.301 -1.374 -0.201
H 1.503 -1.215 -2.282
O -0.227 0.277 1.863
C 0.884 -0.517 -1.722
C 1.844 -1.493 0.770
H 2.482 -2.257 0.328
O -2.019 3.008 0.972

Structure: CP(C)C(=O)CC(=O)F